Geometry (calculated, gas phase, Å, at the energy minimum)

20
C8H7NO2S2
H 1.9608 -1.3341 -3.3953
C 1.3975 -1.3052 -2.4649
C -0.9474 0.2457 1.9099
C -1.8626 0.2170 3.0109
S -3.3350 0.5407 1.0796
C 0.3751 0.3634 -0.5066
C 1.1109 0.1926 0.6824
N -3.1282 0.3566 2.7173
H 1.9403 -1.8170 -1.6754
H 0.4061 -1.7263 -2.6036
H -1.5218 0.6466 -1.4557
H 2.1884 0.1358 0.6279
C -0.9992 0.4902 -0.5229
C -1.6578 0.4273 0.7105
O 2.5598 0.9129 -1.7973
O 0.3900 1.0185 -3.0194
H 1.0042 0.0101 2.8128
C 0.4531 0.1323 1.8910
H -1.5782 0.0881 4.0459
S 1.2440 0.4049 -2.0467

Structure: CS(=O)(=O)c1ccc2cnsc2c1